Calculated forces (hartree/bohr, ±0.00018) and positions (bohr), a distorted molecule. Atoms in the order of the SMILES, hydrogens last

FCc1ccnc(-c2ccncc2)n1

Energy above the relaxed shape: 0.0178 hartree

atom Fx Fy Fz x y z
F1 -0.0026 -0.0007 0.0025 6.674 3.913 -3.993
C2 -0.0094 -0.0117 0.0011 5.743 2.615 -1.933
C3 0.0165 0.0189 -0.0154 2.964 1.918 -2.300
C4 0.0094 -0.0027 0.0078 1.701 2.562 -4.522
C5 0.0090 0.0161 -0.0287 -0.841 1.813 -4.572
N6 -0.0039 -0.0146 0.0365 -1.942 0.635 -2.727
C7 -0.0396 -0.0005 -0.0381 -0.493 0.163 -0.600
C8 -0.0720 -0.0137 -0.0112 -1.681 -1.156 1.474
C9 0.0352 -0.0120 0.0262 -0.420 -1.726 3.629
C10 -0.0746 0.0036 -0.0381 -1.552 -3.005 5.581
N11 0.0410 -0.0064 0.0285 -4.070 -3.679 5.489
C12 -0.0169 0.0093 -0.0235 -5.311 -3.192 3.420
C13 0.0468 0.0115 0.0056 -4.315 -1.922 1.359
N14 0.0431 0.0128 -0.0001 1.849 0.747 -0.356
H15 -0.0003 -0.0008 -0.0023 6.849 0.895 -1.684
H16 -0.0028 0.0046 0.0002 6.003 3.738 -0.236
H17 -0.0087 -0.0079 0.0123 2.662 3.551 -6.084
H18 0.0031 -0.0037 0.0087 -1.978 2.244 -6.257
H19 0.0013 0.0066 -0.0043 1.573 -1.355 3.845
H20 0.0277 -0.0100 0.0391 -0.720 -3.424 7.268
H21 0.0024 -0.0005 0.0028 -7.282 -3.770 3.333
H22 -0.0047 0.0018 -0.0096 -5.431 -1.496 -0.257